Computed isomers of C11H16O2 (gas phase, 298.15 K, ±1 kJ/mol)

isomer: ΔH relative to the lowest isomer listed (kJ/mol)
CC#C/C(O)=C\C(=O)CC(C)(C)C: 41.8
CC#C/C(O)=C/C(=O)CC(C)(C)C: 0.0